Geometry and vibrations of Fc1nc(Cc2ccccc2)c[nH]1, C10H9FN2 (calculated, gas phase, Å, at the energy minimum)

22
Fc1nc(Cc2ccccc2)c[nH]1 C10H9FN2
F -0.804 -1.890 -4.598
C -0.590 -1.399 -3.395
N 0.500 -1.519 -2.716
C 0.231 -0.838 -1.532
C 1.266 -0.746 -0.458
C 0.780 0.033 0.734
C 0.200 -0.617 1.822
C -0.283 0.106 2.908
C -0.196 1.494 2.916
C 0.378 2.153 1.833
C 0.861 1.425 0.751
C -1.033 -0.328 -1.551
N -1.564 -0.702 -2.778
H 1.551 -1.755 -0.157
H 2.161 -0.279 -0.873
H 0.132 -1.697 1.820
H -0.723 -0.413 3.748
H -0.565 2.057 3.761
H 0.454 3.231 1.833
H 1.309 1.940 -0.090
H -1.589 0.245 -0.833
H -2.475 -0.502 -3.145

Harmonic vibrations (cm^-1): 27, 36, 64, 190, 214, 263, 329, 334, 411, 460, 474, 487, 589, 628, 645, 674, 694, 712, 744, 747, 790, 839, 861, 932, 948, 988, 995, 1005, 1019, 1044, 1050, 1099, 1100, 1172, 1198, 1198, 1226, 1249, 1257, 1333, 1351, 1362, 1394, 1487, 1490, 1533, 1535, 1615, 1628, 1633, 1655, 3044, 3084, 3172, 3173, 3186, 3196, 3207, 3288, 3688
Zero-point energy: 453.1 kJ/mol
Entropy at 298.15 K (vibrations below 60 cm^-1 counted as 60): 426.5 J/(mol K)
Rotational constants (GHz): 2.552, 0.369, 0.363